**Computed enthalpies of homolysis (gas phase, 298.15 K, some bonds left out, from a machine-learned potential, ±2 kJ/mol)**

CC(C)c1cccc2cc(F)[nH]c12:

| bond | radicals formed | enthalpy of homolysis (kJ/mol) |
| --- | --- | --- |
| C-C | methyl radical ([CH3]) + C[CH]c1cccc2cc(F)[nH]c12 | 315.5 |
| C-C | isopropyl radical (C[CH]C) + Fc1cc2ccc[c]c2[nH]1 | 424.4 |
| C-F | CC(C)c1cccc2c[c][nH]c12 + fluorine atom ([F]) | 541.0 |
| C-H | [CH2]C(C)c1cccc2cc(F)[nH]c12 + hydrogen atom ([H]) | 418.5 |
| C-H | C[C](C)c1cccc2cc(F)[nH]c12 + hydrogen atom ([H]) | 364.2 |
| C-H | CC(C)c1[c]ccc2cc(F)[nH]c12 + hydrogen atom ([H]) | 470.2 |
| C-H | CC(C)c1c[c]cc2cc(F)[nH]c12 + hydrogen atom ([H]) | 471.9 |
| C-H | CC(C)c1cc[c]c2cc(F)[nH]c12 + hydrogen atom ([H]) | 474.8 |
| C-H | CC(C)c1cccc2[c]c(F)[nH]c12 + hydrogen atom ([H]) | 508.7 |
| N-H | CC(C)c1cccc2c1[N]C(F)=C2 + hydrogen atom ([H]) | 353.4 |

NCCNC(=O)OCCc1ccccc1:

| bond | radicals formed | enthalpy of homolysis (kJ/mol) |
| --- | --- | --- |
| C-N | amino radical ([NH2]) + [CH2]CNC(=O)OCCc1ccccc1 | 366.5 |
| C-C | [CH2]N + [CH2]NC(=O)OCCc1ccccc1 | 325.2 |
| C-N | [CH2]CN + [NH]C(=O)OCCc1ccccc1 | 409.6 |
| C-N | [NH]CCN + O=[C]OCCc1ccccc1 | 426.7 |
| C-O | NCCN[C]=O + [O]CCc1ccccc1 | 414.7 |
| C-O | NCCNC([O])=O + [CH2]Cc1ccccc1 | 375.0 |
| C-C | [CH2]OC(=O)NCCN + benzyl radical ([CH2]c1ccccc1) | 323.9 |
| C-C | [CH2]COC(=O)NCCN + phenyl radical ([c]1ccccc1) | 435.3 |
| N-H | [NH]CCNC(=O)OCCc1ccccc1 + hydrogen atom ([H]) | 418.0 |
| C-H | N[CH]CNC(=O)OCCc1ccccc1 + hydrogen atom ([H]) | 378.3 |
| C-H | NC[CH]NC(=O)OCCc1ccccc1 + hydrogen atom ([H]) | 387.5 |
| N-H | NCC[N]C(=O)OCCc1ccccc1 + hydrogen atom ([H]) | 451.5 |
| C-H | NCCNC(=O)O[CH]Cc1ccccc1 + hydrogen atom ([H]) | 415.0 |
| C-H | NCCNC(=O)OC[CH]c1ccccc1 + hydrogen atom ([H]) | 382.8 |
| C-H | NCCNC(=O)OCCc1[c]cccc1 + hydrogen atom ([H]) | 470.7 |
| C-H | NCCNC(=O)OCCc1c[c]ccc1 + hydrogen atom ([H]) | 470.8 |
| C-H | NCCNC(=O)OCCc1cc[c]cc1 + hydrogen atom ([H]) | 472.2 |

O=C(O)c1cnco1:

| bond | radicals formed | enthalpy of homolysis (kJ/mol) |
| --- | --- | --- |
| C-O | O=[C]c1cnco1 + hydroxyl radical ([OH]) | 455.3 |
| C-C | O=[C]O + [c]1cnco1 | 472.6 |
| O-H | [O]C(=O)c1cnco1 + hydrogen atom ([H]) | 465.8 |
| C-H | O=C(O)c1[c]nco1 + hydrogen atom ([H]) | 501.6 |
| C-H | O=C(O)c1cn[c]o1 + hydrogen atom ([H]) | 500.3 |

O=C(O)c1ccc(C(F)F)cc1:

| bond | radicals formed | enthalpy of homolysis (kJ/mol) |
| --- | --- | --- |
| C-O | O=[C]c1ccc(C(F)F)cc1 + hydroxyl radical ([OH]) | 459.6 |
| C-C | O=[C]O + FC(F)c1cc[c]cc1 | 445.2 |
| C-C | O=C(O)c1cc[c]cc1 + F[CH]F | 440.7 |
| C-F | O=C(O)c1ccc([CH]F)cc1 + fluorine atom ([F]) | 444.1 |
| O-H | [O]C(=O)c1ccc(C(F)F)cc1 + hydrogen atom ([H]) | 460.1 |
| C-H | O=C(O)c1[c]cc(C(F)F)cc1 + hydrogen atom ([H]) | 477.9 |
| C-H | O=C(O)c1c[c]c(C(F)F)cc1 + hydrogen atom ([H]) | 475.6 |
| C-H | O=C(O)c1ccc([C](F)F)cc1 + hydrogen atom ([H]) | 384.8 |

COc1cccnc1-c1ccccc1:

| bond | radicals formed | enthalpy of homolysis (kJ/mol) |
| --- | --- | --- |
| C-O | methyl radical ([CH3]) + [O]c1cccnc1-c1ccccc1 | 260.9 |
| C-O | methoxy radical (C[O]) + [c]1cccnc1-c1ccccc1 | 409.7 |
| C-C | COc1[c]nccc1 + phenyl radical ([c]1ccccc1) | 461.3 |
| C-H | [CH2]Oc1cccnc1-c1ccccc1 + hydrogen atom ([H]) | 409.0 |
| C-H | COc1[c]ccnc1-c1ccccc1 + hydrogen atom ([H]) | 467.4 |
| C-H | COc1c[c]cnc1-c1ccccc1 + hydrogen atom ([H]) | 472.5 |
| C-H | COc1cc[c]nc1-c1ccccc1 + hydrogen atom ([H]) | 451.9 |
| C-H | COc1cccnc1-c1[c]cccc1 + hydrogen atom ([H]) | 466.8 |
| C-H | COc1cccnc1-c1c[c]ccc1 + hydrogen atom ([H]) | 470.4 |
| C-H | COc1cccnc1-c1cc[c]cc1 + hydrogen atom ([H]) | 471.4 |

CSc1cc(C(C)C)on1:

| bond | radicals formed | enthalpy of homolysis (kJ/mol) |
| --- | --- | --- |
| C-S | methyl radical ([CH3]) + CC(C)c1cc([S])no1 | 301.9 |
| C-S | C[S] + CC(C)c1c[c]no1 | 384.5 |
| C-C | CSc1c[c]on1 + isopropyl radical (C[CH]C) | 461.0 |
| C-C | C[CH]c1cc(SC)no1 + methyl radical ([CH3]) | 322.5 |
| C-H | [CH2]Sc1cc(C(C)C)on1 + hydrogen atom ([H]) | 400.6 |
| C-H | CSc1[c]c(C(C)C)on1 + hydrogen atom ([H]) | 508.2 |
| C-H | CSc1cc([C](C)C)on1 + hydrogen atom ([H]) | 355.7 |
| C-H | [CH2]C(C)c1cc(SC)no1 + hydrogen atom ([H]) | 429.4 |

C#CCC1CC1c1ccc(Cl)cc1:

| bond | radicals formed | enthalpy of homolysis (kJ/mol) |
| --- | --- | --- |
| C-C | [C]#C + [CH2]C1CC1c1ccc(Cl)cc1 | 508.1 |
| C-C | C#C[CH2] + Clc1ccc(C2[CH]C2)cc1 | 363.5 |
| C-C | C#CCC1[CH]C1 + Clc1cc[c]cc1 | 474.0 |
| C-Cl | C#CCC1CC1c1cc[c]cc1 + chlorine atom ([Cl]) | 407.2 |
| C-H | [C]#CCC1CC1c1ccc(Cl)cc1 + hydrogen atom ([H]) | 557.5 |
| C-H | C#C[CH]C1CC1c1ccc(Cl)cc1 + hydrogen atom ([H]) | 358.1 |
| C-H | C#CC[C]1CC1c1ccc(Cl)cc1 + hydrogen atom ([H]) | 446.4 |
| C-H | C#CCC1[CH]C1c1ccc(Cl)cc1 + hydrogen atom ([H]) | 455.1 |
| C-H | C#CCC1C[C]1c1ccc(Cl)cc1 + hydrogen atom ([H]) | 405.4 |
| C-H | C#CCC1CC1c1[c]cc(Cl)cc1 + hydrogen atom ([H]) | 470.7 |
| C-H | C#CCC1CC1c1c[c]c(Cl)cc1 + hydrogen atom ([H]) | 478.2 |

CC(CS)OO:

| bond | radicals formed | enthalpy of homolysis (kJ/mol) |
| --- | --- | --- |
| C-S | [CH2]C(C)OO + sulfanyl radical ([SH]) | 316.7 |
| C-O | C[CH]CS + [O]O | 293.6 |
| O-O | CC([O])CS + hydroxyl radical ([OH]) | 187.2 |
| C-H | [CH2]C(CS)OO + hydrogen atom ([H]) | 429.7 |
| C-H | CC([CH]S)OO + hydrogen atom ([H]) | 392.3 |
| S-H | CC(C[S])OO + hydrogen atom ([H]) | 362.2 |
| O-H | CC(CS)O[O] + hydrogen atom ([H]) | 357.3 |